# Computed tautomers (isolated molecules, 298.15 K, ±0.4 to 0.8 kcal/mol)

tautomer A	tautomer B	ΔH (A to B) (kcal/mol)	ΔG (A to B) (kcal/mol)
CC(O)=NC=C(O)Cl	CC(=O)NCC(=O)Cl	-25.9	-26.8
CC(O)=NCC(=O)Cl	CC(=O)NCC(=O)Cl	-12.8	-13.3
C=C(O)NC=C(O)Cl	CC(=O)NCC(=O)Cl	-40.5	-42.1
CC(=O)NC=C(O)Cl	CC(=O)NCC(=O)Cl	-13.4	-14.8
C#CCCC(O)C(O)OC(=C)O	C#CCCC(O)C(O)OC(C)=O	-28.0	-28.3
NC(=O)c1ccc2[nH]c(-c3ccccc3)nc2c1	NC(=O)c1ccc2nc(-c3ccccc3)[nH]c2c1	-0.2	-0.1
N=C(O)c1ccc2nc(-c3ccccc3)[nH]c2c1	NC(=O)c1ccc2nc(-c3ccccc3)[nH]c2c1	-11.6	-11.8
N=C(O)C1C=CC2=NC(c3ccccc3)=NC2=C1	NC(=O)c1ccc2nc(-c3ccccc3)[nH]c2c1	-44.9	-44.9
N=C(O)c1ccc2[nH]c(-c3ccccc3)nc2c1	NC(=O)c1ccc2nc(-c3ccccc3)[nH]c2c1	-11.9	-12.1
C=COCOc1nc(=NC#CNN)s[nH]1	C=COCOc1nsc(NC#CNN)n1	-12.6	-11.7
C=COCOc1nsc(=NC#CNN)[nH]1	C=COCOc1nsc(NC#CNN)n1	-7.3	-6.5
CC(=O)CN(C)C(O)=CS(C)(=O)=O	CC(=O)CN(C)C(=O)CS(C)(=O)=O	-13.1	-13.0
CC(O)=CN(C)C(=O)CS(C)(=O)=O	CC(=O)CN(C)C(=O)CS(C)(=O)=O	-7.6	-8.0
C=C(O)CN(C)C(=O)CS(C)(=O)=O	CC(=O)CN(C)C(=O)CS(C)(=O)=O	-10.5	-10.8
C=C(O)CN(C)C(O)=CS(C)(=O)=O	CC(=O)CN(C)C(=O)CS(C)(=O)=O	-25.4	-26.1
COC(=O)C1C=CC=C2C=C(Cl)N=C21	COC(=O)c1cccc2cc(Cl)[nH]c12	-41.7	-40.9